Calculated bond dissociation enthalpy by substituent (gas phase, 298.15 K, machine-learned potential, ±2 kJ/mol)

| substituent | molecule | product | bond dissociation enthalpy (kJ/mol) |
| --- | --- | --- | --- |
| tert-butyl | CC(C)(C)c1cccc2ccc(CO)cc12 | CC(C)(C)c1cccc2[c]cc(CO)cc12 + [H] | 471 |
| ethyl | CCc1cccc2ccc(CO)cc12 | CCc1cccc2[c]cc(CO)cc12 + [H] | 472 |
| aminomethyl | NCc1cccc2ccc(CO)cc12 | NCc1cccc2[c]cc(CO)cc12 + [H] | 472 |
| methyl | Cc1cccc2ccc(CO)cc12 | Cc1cccc2[c]cc(CO)cc12 + [H] | 472 |
| cyclopropyl | OCc1ccc2cccc(C3CC3)c2c1 | OCc1c[c]c2cccc(C3CC3)c2c1 + [H] | 472 |
| isopropyl | CC(C)c1cccc2ccc(CO)cc12 | CC(C)c1cccc2[c]cc(CO)cc12 + [H] | 472 |
| acetyl | CC(=O)c1cccc2ccc(CO)cc12 | CC(=O)c1cccc2[c]cc(CO)cc12 + [H] | 472 |
| vinyl | C=Cc1cccc2ccc(CO)cc12 | C=Cc1cccc2[c]cc(CO)cc12 + [H] | 472 |
| methoxycarbonyl | COC(=O)c1cccc2ccc(CO)cc12 | COC(=O)c1cccc2[c]cc(CO)cc12 + [H] | 473 |
| formyl | O=Cc1cccc2ccc(CO)cc12 | O=Cc1cccc2[c]cc(CO)cc12 + [H] | 473 |
| mercapto | OCc1ccc2cccc(S)c2c1 | OCc1c[c]c2cccc(S)c2c1 + [H] | 473 |
| carbamoyl | NC(=O)c1cccc2ccc(CO)cc12 | NC(=O)c1cccc2[c]cc(CO)cc12 + [H] | 473 |
| methoxy | COc1cccc2ccc(CO)cc12 | COc1cccc2[c]cc(CO)cc12 + [H] | 473 |
| hydroxy | OCc1ccc2cccc(O)c2c1 | OCc1c[c]c2cccc(O)c2c1 + [H] | 473 |
| ethynyl | C#Cc1cccc2ccc(CO)cc12 | C#Cc1cccc2[c]cc(CO)cc12 + [H] | 473 |
| chloro | OCc1ccc2cccc(Cl)c2c1 | OCc1c[c]c2cccc(Cl)c2c1 + [H] | 473 |
| acetoxy | CC(=O)Oc1cccc2ccc(CO)cc12 | CC(=O)Oc1cccc2[c]cc(CO)cc12 + [H] | 473 |
| trifluoromethyl | OCc1ccc2cccc(C(F)(F)F)c2c1 | OCc1c[c]c2cccc(C(F)(F)F)c2c1 + [H] | 474 |
| nitro | O=[N+]([O-])c1cccc2ccc(CO)cc12 | O=[N+]([O-])c1cccc2[c]cc(CO)cc12 + [H] | 474 |
| cyano | N#Cc1cccc2ccc(CO)cc12 | N#Cc1cccc2[c]cc(CO)cc12 + [H] | 474 |